**Conformers, computed (isolated molecules, atoms numbered as in the SMILES, hydrogens last, ±0.4 kJ/mol)**

CSC[C@@](C)(S)c1cc(Br)c(N)cc1NO:

conformer: shape, relative energy (kJ/mol)
1: C1-S2-C3-C4 95°; S2-C3-C4-C5 -60°; C3-C4-S6-H25 -47°; C3-C4-C7-C8 118°; C9-C11-N12-H27 -23°, 0.00
2: C1-S2-C3-C4 115°; S2-C3-C4-C5 -173°; C3-C4-S6-H25 65°; C3-C4-C7-C8 5°; C9-C11-N12-H27 157°, 0.60
3: C1-S2-C3-C4 -176°; S2-C3-C4-C5 56°; C3-C4-S6-H25 75°; C3-C4-C7-C8 1°; C9-C11-N12-H27 -22°, 6.19
4: C1-S2-C3-C4 -104°; S2-C3-C4-C5 -57°; C3-C4-S6-H25 82°; C3-C4-C7-C8 2°; C9-C11-N12-H27 158°, 7.04
5: C1-S2-C3-C4 95°; S2-C3-C4-C5 -60°; C3-C4-S6-H25 -47°; C3-C4-C7-C8 118°; C9-C11-N12-H27 -22°, 7.30

CSC[C@@H](C)[C@@H]1CCO[C@@](F)(N(C)/C=N/O)CCO1:

1: C1-S2-C3-C4 -97°; S2-C3-C4-C5 -52°; C3-C4-C6-C7 -173°; O9-C10-N12-C13 -162°; C10-N12-C14-N15 -162°, 0.00
2: C1-S2-C3-C4 -173°; S2-C3-C4-C5 -60°; C3-C4-C6-C7 175°; O9-C10-N12-C13 -54°; C10-N12-C14-N15 154°, 4.12
3: C1-S2-C3-C4 -61°; S2-C3-C4-C5 -176°; C3-C4-C6-C7 -63°; O9-C10-N12-C13 -54°; C10-N12-C14-N15 154°, 6.36
4: C1-S2-C3-C4 -175°; S2-C3-C4-C5 -180°; C3-C4-C6-C7 -62°; O9-C10-N12-C13 169°; C10-N12-C14-N15 -154°, 6.49
5: C1-S2-C3-C4 -177°; S2-C3-C4-C5 71°; C3-C4-C6-C7 -65°; O9-C10-N12-C13 171°; C10-N12-C14-N15 -154°, 12.30

CSC[C@@H](C)[C@@H]1CCO[C@@](F)(N(C)/C=N\O)CCO1:

1: C1-S2-C3-C4 74°; S2-C3-C4-C5 69°; C3-C4-C6-C7 -62°; O9-C10-N12-C13 -179°; C10-N12-C14-N15 163°, 0.00
2: C1-S2-C3-C4 94°; S2-C3-C4-C5 -64°; C3-C4-C6-C7 179°; O9-C10-N12-C13 41°; C10-N12-C14-N15 -175°, 7.85
3: C1-S2-C3-C4 94°; S2-C3-C4-C5 -49°; C3-C4-C6-C7 -65°; O9-C10-N12-C13 -57°; C10-N12-C14-N15 160°, 19.48
4: C1-S2-C3-C4 65°; S2-C3-C4-C5 61°; C3-C4-C6-C7 -69°; O9-C10-N12-C13 176°; C10-N12-C14-N15 166°, 25.57
5: C1-S2-C3-C4 93°; S2-C3-C4-C5 -63°; C3-C4-C6-C7 179°; O9-C10-N12-C13 -42°; C10-N12-C14-N15 -163°, 31.36

CSC[C@@H](C)[C@H]1CCO[C@@](F)(N(C)/C=N/O)CCO1:

1: C1-S2-C3-C4 73°; S2-C3-C4-C5 67°; C3-C4-C6-C7 171°; O9-C10-N12-C13 -52°; C10-N12-C14-N15 153°, 0.00
2: C1-S2-C3-C4 76°; S2-C3-C4-C5 71°; C3-C4-C6-C7 -65°; O9-C10-N12-C13 170°; C10-N12-C14-N15 -154°, 0.78
3: C1-S2-C3-C4 -98°; S2-C3-C4-C5 61°; C3-C4-C6-C7 168°; O9-C10-N12-C13 171°; C10-N12-C14-N15 -154°, 3.64
4: C1-S2-C3-C4 -95°; S2-C3-C4-C5 58°; C3-C4-C6-C7 54°; O9-C10-N12-C13 -52°; C10-N12-C14-N15 153°, 4.99
5: C1-S2-C3-C4 -71°; S2-C3-C4-C5 174°; C3-C4-C6-C7 171°; O9-C10-N12-C13 -46°; C10-N12-C14-N15 -1°, 12.16